**Conformers of C[C@@]1(C#N)[C@@H]([N+](=O)[O-])CO[C@H](C/C=N/O)C[C@@]1(N)/C=N\O, calculated (gas phase, atoms numbered as in the SMILES, hydrogens last, ±0.1 kcal/mol)**

conformer: shape | ΔE (kcal/mol)
1: C2-C5-N6-O7 74°; O10-C11-C12-C13 170°; C11-C12-C13-N14 116°; C13-N14-O15-H32 -178°; C16-C17-N18-H35 51° | 0.00
2: C2-C5-N6-O7 19°; O10-C11-C12-C13 -67°; C11-C12-C13-N14 111°; C13-N14-O15-H32 -179°; C16-C17-N18-H35 171°; hydrogen bond N18-H···O21 2.24 Å | 1.12
3: C2-C5-N6-O7 -109°; O10-C11-C12-C13 62°; C11-C12-C13-N14 114°; C13-N14-O15-H32 -179°; C16-C17-N18-H35 172°; hydrogen bond N18-H···O21 2.21 Å | 1.28
4: C2-C5-N6-O7 -152°; O10-C11-C12-C13 60°; C11-C12-C13-N14 119°; C13-N14-O15-H32 180°; C16-C17-N18-H35 -62°; hydrogen bond N18-H···O21 2.03 Å | 1.73
5: C2-C5-N6-O7 70°; O10-C11-C12-C13 60°; C11-C12-C13-N14 113°; C13-N14-O15-H32 -179°; C16-C17-N18-H35 -179° | 2.06